Tautomeric equilibria (calculated, isolated molecules, 298.15 K, ±3 kJ/mol):

tautomer A: tautomer B; ΔH (A to B) (kJ/mol); ΔG (A to B) (kJ/mol); B at equilibrium (%)
- Nc1ccc2ccc(C(=O)O)cc2n1: N=c1ccc2ccc(C(=O)O)cc2[nH]1; 38.8; 38.5; <1